# Calculated bond dissociation enthalpies (gas phase, 298.15 K, some bonds left out, ±0.02 eV)

## COC(=O)COCC(C)C

bond,radicals formed,bond dissociation enthalpy (eV)
C-H,[CH2]C(C)COCC(=O)OC + [H] (hydrogen atom),4.422
C-H,[CH2]OC(=O)COCC(C)C + [H] (hydrogen atom),4.315
C-O,C[O] (methoxy radical) + CC(C)COC[C]=O,4.306
C-H,COC(=O)COC[C](C)C + [H] (hydrogen atom),4.255
C-H,COC(=O)CO[CH]C(C)C + [H] (hydrogen atom),4.172
C-C,C[CH]COCC(=O)OC + [CH3] (methyl radical),3.885
C-O,COC(=O)C[O] + [CH2]C(C)C,3.828
C-C,CO[C]=O + [CH2]OCC(C)C,3.817
C-H,COC(=O)[CH]OCC(C)C + [H] (hydrogen atom),3.808
C-C,[CH2]OCC(=O)OC + C[CH]C (isopropyl radical),3.763
C-O,[CH2]C(=O)OC + CC(C)C[O],3.443

## COC(=O)COCC(F)(F)F

bond,radicals formed,bond dissociation enthalpy (eV)
C-F,COC(=O)COC[C](F)F + [F] (fluorine atom),5.511
C-H,[CH2]OC(=O)COCC(F)(F)F + [H] (hydrogen atom),4.355
C-O,C[O] (methoxy radical) + O=[C]COCC(F)(F)F,4.347
C-H,COC(=O)CO[CH]C(F)(F)F + [H] (hydrogen atom),4.236
C-C,[CH2]OCC(=O)OC + F[C](F)F,4.156
C-H,COC(=O)[CH]OCC(F)(F)F + [H] (hydrogen atom),3.899
C-C,CO[C]=O + [CH2]OCC(F)(F)F,3.874
C-O,COC(=O)C[O] + [CH2]C(F)(F)F,3.775
C-O,[CH2]C(=O)OC + [O]CC(F)(F)F,3.489

## COC(=O)COCC(N)=O

bond,radicals formed,bond dissociation enthalpy (eV)
N-H,COC(=O)COCC([NH])=O + [H] (hydrogen atom),5.010
C-N,COC(=O)COC[C]=O + [NH2] (amino radical),4.373
C-O,C[O] (methoxy radical) + NC(=O)COC[C]=O,4.360
C-H,[CH2]OC(=O)COCC(N)=O + [H] (hydrogen atom),4.350
C-H,COC(=O)CO[CH]C(N)=O + [H] (hydrogen atom),3.941
C-O,[CH3] (methyl radical) + NC(=O)COCC([O])=O,3.908
C-H,COC(=O)[CH]OCC(N)=O + [H] (hydrogen atom),3.859
C-C,CO[C]=O + [CH2]OCC(N)=O,3.856
C-C,[CH2]OCC(=O)OC + N[C]=O,3.736
C-O,COC(=O)C[O] + [CH2]C(N)=O,3.683
C-O,[CH2]C(=O)OC + NC(=O)C[O],3.445

## COC(=O)COCCO

bond,radicals formed,bond dissociation enthalpy (eV)
O-H,COC(=O)COCC[O] + [H] (hydrogen atom),4.676
C-O,C[O] (methoxy radical) + O=[C]COCCO,4.348
C-H,[CH2]OC(=O)COCCO + [H] (hydrogen atom),4.333
C-H,COC(=O)CO[CH]CO + [H] (hydrogen atom),4.214
C-O,[CH2]COCC(=O)OC + [OH] (hydroxyl radical),4.209
C-H,COC(=O)COC[CH]O + [H] (hydrogen atom),4.077
C-O,COC(=O)C[O] + [CH2]CO,3.898
C-C,CO[C]=O + [CH2]OCCO,3.860
C-H,COC(=O)[CH]OCCO + [H] (hydrogen atom),3.836
C-C,[CH2]OCC(=O)OC + [CH2]O,3.774
C-O,[CH2]C(=O)OC + [O]CCO,3.503

## COC(=O)COCCc1ccccc1

bond,radicals formed,bond dissociation enthalpy (eV)
C-H,COC(=O)COCCc1cc[c]cc1 + [H] (hydrogen atom),4.895
C-H,COC(=O)COCCc1[c]cccc1 + [H] (hydrogen atom),4.883
C-H,COC(=O)COCCc1c[c]ccc1 + [H] (hydrogen atom),4.879
C-C,[CH2]COCC(=O)OC + [c]1ccccc1 (phenyl radical),4.506
C-H,[CH2]OC(=O)COCCc1ccccc1 + [H] (hydrogen atom),4.317
C-O,C[O] (methoxy radical) + O=[C]COCCc1ccccc1,4.312
C-H,COC(=O)CO[CH]Cc1ccccc1 + [H] (hydrogen atom),4.173
C-H,COC(=O)COC[CH]c1ccccc1 + [H] (hydrogen atom),3.852
C-O,[CH3] (methyl radical) + [O]C(=O)COCCc1ccccc1,3.842
C-O,COC(=O)C[O] + [CH2]Cc1ccccc1,3.836
C-C,CO[C]=O + [CH2]OCCc1ccccc1,3.825
C-H,COC(=O)[CH]OCCc1ccccc1 + [H] (hydrogen atom),3.819
C-O,[CH2]C(=O)OC + [O]CCc1ccccc1,3.456
C-C,[CH2]OCC(=O)OC + [CH2]c1ccccc1 (benzyl radical),3.306

## COC(=O)COCCl

bond,radicals formed,bond dissociation enthalpy (eV)
C-O,C[O] (methoxy radical) + O=[C]COCCl,4.344
C-H,[CH2]OC(=O)COCCl + [H] (hydrogen atom),4.331
C-H,COC(=O)CO[CH]Cl + [H] (hydrogen atom),4.262
C-H,COC(=O)[CH]OCCl + [H] (hydrogen atom),3.969
C-C,CO[C]=O + [CH2]OCCl,3.898
C-O,[CH3] (methyl radical) + [O]C(=O)COCCl,3.897
C-O,COC(=O)C[O] + [CH2]Cl,3.820
C-Cl,[CH2]OCC(=O)OC + [Cl] (chlorine atom),3.668
C-O,[CH2]C(=O)OC + [O]CCl,3.458

## COC(=O)COCN

bond,radicals formed,bond dissociation enthalpy (eV)
N-H,COC(=O)COC[NH] + [H] (hydrogen atom),4.417
C-H,[CH2]OC(=O)COCN + [H] (hydrogen atom),4.317
C-O,C[O] (methoxy radical) + NCOC[C]=O,4.311
C-H,COC(=O)CO[CH]N + [H] (hydrogen atom),4.124
C-N,[CH2]OCC(=O)OC + [NH2] (amino radical),3.875
C-C,CO[C]=O + [CH2]OCN,3.807
C-O,COC(=O)C[O] + [CH2]N,3.719
C-H,COC(=O)[CH]OCN + [H] (hydrogen atom),3.706
C-O,[CH2]C(=O)OC + NC[O],3.434

## COC(=O)COCNC(C)=O

bond,radicals formed,bond dissociation enthalpy (eV)
N-H,COC(=O)COC[N]C(C)=O + [H] (hydrogen atom),4.748
C-H,[CH2]OC(=O)COCNC(C)=O + [H] (hydrogen atom),4.292
C-H,[CH2]C(=O)NCOCC(=O)OC + [H] (hydrogen atom),4.267
C-O,C[O] (methoxy radical) + CC(=O)NCOC[C]=O,4.256
C-N,[CH2]OCC(=O)OC + CC([NH])=O,4.208
C-H,COC(=O)CO[CH]NC(C)=O + [H] (hydrogen atom),4.180
C-N,COC(=O)COC[NH] + C[C]=O (acetyl radical),4.163
C-C,CO[C]=O + [CH2]OCNC(C)=O,3.894
C-C,COC(=O)COCN[C]=O + [CH3] (methyl radical),3.810
C-H,COC(=O)[CH]OCNC(C)=O + [H] (hydrogen atom),3.721
C-O,COC(=O)C[O] + [CH2]NC(C)=O,3.660
C-O,[CH2]C(=O)OC + CC(=O)NC[O],3.475